Bonds broken and formed, calculated (gas phase, 298.15 K, bond dissociation enthalpies in kJ/mol, ±2 kJ/mol):

NC(=O)c1c[nH]c2cc(N)ccc12 + methane, C -> Cc1c[nH]c2cc(N)ccc12 + formamide, NC=O
Broken: C-C in NC(=O)c1c[nH]c2cc(N)ccc12 458.8, C-H in methane, C 438.0
Formed: C-C in Cc1c[nH]c2cc(N)ccc12 461.7, C-H in formamide, NC=O 392.6
ΔH = 896.8 - 854.3 = 42.5 kJ/mol

NC(=O)c1ccc2c(CO)c[nH]c2c1 + water, O -> NC(=O)O + OCc1c[nH]c2ccccc12
Broken: C-C in NC(=O)c1ccc2c(CO)c[nH]c2c1 426.4, O-H in water, O 496.4
Formed: C-O in NC(=O)O 457.1, C-H in OCc1c[nH]c2ccccc12 472.2
ΔH = 922.8 - 929.3 = -6.5 kJ/mol

NC(=O)c1ccc2c(O)c[nH]c2c1 + hydrogen chloride, Cl -> NC(=O)c1ccc2c(Cl)c[nH]c2c1 + water, O
Broken: C-O in NC(=O)c1ccc2c(O)c[nH]c2c1 471.7, Cl-H in hydrogen chloride, Cl 431.1
Formed: C-Cl in NC(=O)c1ccc2c(Cl)c[nH]c2c1 426.3, O-H in water, O 496.4
ΔH = 902.8 - 922.7 = -19.9 kJ/mol